Computed bonds broken and formed (isolated molecules, 298.15 K, bond dissociation enthalpies in kJ/mol, ±2 kJ/mol)

2-(4-fluorophenyl)furan, Fc1ccc(-c2ccco2)cc1 + hydrogen sulfide, S -> Sc1ccc(-c2ccco2)cc1 + hydrogen fluoride, F; broken C-F in 2-(4-fluorophenyl)furan, Fc1ccc(-c2ccco2)cc1 530.0, S-H in hydrogen sulfide, S 380.5; formed C-S in Sc1ccc(-c2ccco2)cc1 368.8, F-H in hydrogen fluoride, F 570.3; ΔH 910.5 - 939.1 = -28.6 kJ/mol